**Calculated reaction enthalpies from bond strengths (gas phase, 298.15 K, bond dissociation enthalpies in kcal/mol, machine-learned potential, ±0.5 kcal/mol)**

CCCC(=N)CC + Cl (hydrogen chloride) -> CCCl (chloroethane) + CCCC=N: ΔH 9.8 kcal/mol
  broken: C-C in CCCC(=N)CC 86.9, Cl-H in Cl (hydrogen chloride) 103.0
  formed: C-Cl in CCCl (chloroethane) 84.7, C-H in CCCC=N 95.4

CCN1CCOC(F)C1 + BrBr (bromine) -> FC1CN(Br)CCO1 + CCBr (bromoethane): ΔH 10.4 kcal/mol
  broken: N-C in CCN1CCOC(F)C1 80.6, Br-Br in BrBr (bromine) 46.0
  formed: N-Br in FC1CN(Br)CCO1 45.3, C-Br in CCBr (bromoethane) 70.9